**Computed conformers (isolated molecules, atoms numbered as in the SMILES, hydrogens last, ±0.004 eV)**

C[C@H](c1ccc2ccnnc2c1)[C@H]1C[C@H]2CCCCC[C@]23CC[C@@H]13

| conformer | shape | energy above the lowest (eV) |
| --- | --- | --- |
| 1 | C1-C2-C3-C4 -66°; C1-C2-C13-C14 176° | 0.000 |
| 2 | C1-C2-C3-C4 121°; C1-C2-C13-C14 177° | 0.026 |
| 3 | C1-C2-C3-C4 -62°; C1-C2-C13-C14 178° | 0.079 |
| 4 | C1-C2-C3-C4 -70°; C1-C2-C13-C14 172° | 0.081 |

C[C@H](c1ccc2ccnnc2c1)[C@H]1C[C@H]2CCCCC[C@@]23CC[C@H]13

| conformer | shape | energy above the lowest (eV) |
| --- | --- | --- |
| 1 | C1-C2-C3-C4 -64°; C1-C2-C13-C14 -176° | 0.000 |
| 2 | C1-C2-C3-C4 148°; C1-C2-C13-C14 60° | 0.036 |
| 3 | C1-C2-C3-C4 -64°; C1-C2-C13-C14 -176° | 0.051 |
| 4 | C1-C2-C3-C4 -61°; C1-C2-C13-C14 -72° | 0.055 |
| 5 | C1-C2-C3-C4 117°; C1-C2-C13-C14 -176° | 0.071 |

C[C@H](c1ccc2ccnnc2c1)[C@H]1C[C@@H]2CCCCC[C@]23CC[C@@H]13

| conformer | shape | energy above the lowest (eV) |
| --- | --- | --- |
| 1 | C1-C2-C3-C4 -60°; C1-C2-C13-C14 -177° | 0.000 |
| 2 | C1-C2-C3-C4 -56°; C1-C2-C13-C14 -166° | 0.000 |
| 3 | C1-C2-C3-C4 -59°; C1-C2-C13-C14 -167° | 0.065 |
| 4 | C1-C2-C3-C4 -61°; C1-C2-C13-C14 -173° | 0.068 |
| 5 | C1-C2-C3-C4 122°; C1-C2-C13-C14 -172° | 0.090 |

C[C@H](c1ccc2cn[nH]c2c1)N1CC[C@H]2CCCS[C@H]2C1

| conformer | shape | energy above the lowest (eV) |
| --- | --- | --- |
| 1 | C1-C2-C3-C4 -75°; C1-C2-N12-C13 -54°; C2 on N12 equatorial; C16 on C15 equatorial; S19 on C20 axial; C14 on C15 axial; C21 on C20 equatorial | 0.000 |
| 2 | C1-C2-C3-C4 -178°; C1-C2-N12-C13 61°; C2 on N12 equatorial; C16 on C15 equatorial; S19 on C20 axial; C14 on C15 axial; C21 on C20 equatorial | 0.037 |
| 3 | C1-C2-C3-C4 -44°; C1-C2-N12-C13 -162°; C2 on N12 equatorial; C16 on C15 equatorial; S19 on C20 axial; C14 on C15 axial; C21 on C20 equatorial | 0.057 |
| 4 | C1-C2-C3-C4 139°; C1-C2-N12-C13 -163°; C2 on N12 equatorial; C16 on C15 equatorial; S19 on C20 axial; C14 on C15 axial; C21 on C20 equatorial | 0.058 |
| 5 | C1-C2-C3-C4 -71°; C1-C2-N12-C13 -178°; C2 on N12 axial; C16 on C15 equatorial; S19 on C20 axial; C14 on C15 axial; C21 on C20 equatorial | 0.100 |